Reaction energies (calculated, gas phase, 298.15 K, ±0.03 eV)

| reaction | type | heat of reaction (eV) | Gibbs energy of reaction (eV) |
| --- | --- | --- | --- |
| CC(=O)OCC=CS + hydrogen ([H][H]) ⇌ CC(=O)OCCCS | hydrogenation of the C=C bond | -1.240 | -0.887 |
| CC(=O)OCC=CS + hydrogen chloride (Cl) ⇌ CC(=O)OCCC(S)Cl | addition of hydrogen chloride to the C=C bond | -0.549 | -0.081 |
| CC(=O)OCC=CS + chlorine (ClCl) ⇌ O=C(CCl)OCC=CS + hydrogen chloride (Cl) | chlorination of a saturated carbon | -0.956 | -0.940 |
| CC(=O)OCC=CS + water (O) ⇌ CC(=O)OCC(O)CS | addition of water to the C=C bond | -0.538 | -0.031 |
| CC(=O)OCC=CS(C)(=O)=O + hydrogen chloride (Cl) ⇌ CC(=O)OCC(Cl)CS(C)(=O)=O | addition of hydrogen chloride to the C=C bond | -0.702 | -0.202 |
| CC(=O)OCC=CS(C)(=O)=O + chlorine (ClCl) ⇌ CC(=O)OCC=CS(=O)(=O)CCl + hydrogen chloride (Cl) | chlorination of a saturated carbon | -1.000 | -0.967 |
| CC(=O)OCC=CS(C)(=O)=O + water (O) ⇌ CC(=O)OCC(O)CS(C)(=O)=O | addition of water to the C=C bond | -0.647 | -0.111 |
| CC(=O)OCC=CS(C)(=O)=O + hydrogen ([H][H]) ⇌ CC(=O)OCCCS(C)(=O)=O | hydrogenation of the C=C bond | -1.387 | -0.981 |